**Bonds broken and formed (computed, isolated molecules, 298.15 K, bond dissociation enthalpies in kcal/mol, ±0.5 kcal/mol)**

COP(=O)(O)OCC(=O)O + methane, C -> COP(=O)(OC)OCC(=O)O + hydrogen, [H][H]
Broken: O-H in COP(=O)(O)OCC(=O)O 118.8, C-H in methane, C 104.7
Formed: O-C in COP(=O)(OC)OCC(=O)O 92.5, H-H in hydrogen, [H][H] 104.1
ΔH = 223.5 - 196.6 = 26.9 kcal/mol